## Dissociation curves (calculated, isolated molecules, molecules kept rigid in the shapes that they have in contact, zero with the same shapes far apart, ±0.4 kJ/mol)

### OCCCCO and water (O), O···H

| distance (Å) | energy (kJ/mol) |
| --- | --- |
| 1.50 | -8 |
| 1.70 | -24 |
| 1.90 | -28 |
| 2.10 | -26 |
| 2.30 | -23 |
| 2.60 | -17 |
| 2.90 | -13 |
| 3.40 | -8 |
| 3.90 | -5 |
| 4.90 | -2 |
| 5.90 | -1 |
| 7.90 | -1 |

### C=CP(C)C and fluoroform (FC(F)F), P···C

| distance (Å) | energy (kJ/mol) |
| --- | --- |
| 3.22 | -7 |
| 3.42 | -13 |
| 3.62 | -15 |
| 3.82 | -14 |
| 4.02 | -13 |
| 4.32 | -10 |
| 4.62 | -8 |
| 5.12 | -5 |
| 5.62 | -3 |
| 6.62 | -2 |
| 7.62 | -1 |
| 9.62 | 0 |

### F[C@@H]1C=CCC1 and acetylene (C#C), C···C

| distance (Å) | energy (kJ/mol) |
| --- | --- |
| 3.21 | -10 |
| 3.41 | -14 |
| 3.61 | -15 |
| 3.81 | -14 |
| 4.01 | -13 |
| 4.31 | -10 |
| 4.61 | -8 |
| 5.11 | -5 |
| 5.61 | -3 |
| 6.61 | -1 |
| 7.61 | -1 |
| 9.61 | 0 |